Reaction enthalpies from bond strengths, calculated (gas phase, 298.15 K, bond dissociation enthalpies in kJ/mol, ±2 kJ/mol):

CSc1nccc(C(F)(F)F)n1 + F → CF + FC(F)(F)c1ccnc(S)n1
Broken: C-S in CSc1nccc(C(F)(F)F)n1 327, F-H in F 570
Formed: C-F in CF 461, S-H in FC(F)(F)c1ccnc(S)n1 377
ΔH = 897 - 838 = 59 kJ/mol